Acidities, computed (isolated molecules, 298.15 K, machine-learned potential, ±0.02 eV)

CCc1cnc(C(C)=O)nc1

ion formed,atom,deprotonation enthalpy (eV)
[CH2-]C(=O)c1ncc(CC)cn1,C,15.822

CCc1cnc(C(N)=O)nc1

ion formed,atom,deprotonation enthalpy (eV)
CCc1cnc(C([NH-])=O)nc1,N,15.783